Computed reaction thermochemistry (gas phase, 298.15 K, machine-learned potential, ±3 kJ/mol)

reaction	type	ΔH (kJ/mol)	Gibbs energy of reaction (kJ/mol)
O=[N+]([O-])C=NO + 3 hydrogen, [H][H] = NC=NO + 2 water, O	reduction of the nitro group with hydrogen	-515.1	-499.6
NCc1ccncc1C(N)=O + chlorine, ClCl = NCc1ccnc(Cl)c1C(N)=O + hydrogen chloride, Cl	chlorination of the aromatic ring	-116.5	-116.3
FC1CCCC(Br)N1 + chlorine, ClCl = FC1(Cl)CCCC(Br)N1 + hydrogen chloride, Cl	chlorination of a saturated carbon	-129.1	-125.9